Computed geometry (gas phase, Å, at the energy minimum)

OCOB(O)O, CH5BO4:

11
CH5BO4
H 0.6720 2.5432 -0.3999
O -1.1429 0.1172 -1.3278
C 0.4783 -1.1470 0.5359
O 0.6862 0.2035 0.1790
H 0.0926 -0.8780 2.3996
O -0.3599 -1.2575 1.6434
H -1.6693 0.6773 -1.8986
H 1.4656 -1.5596 0.7380
H -0.0097 -1.6861 -0.2701
O -0.0386 2.1627 -0.9164
B -0.1743 0.8244 -0.6831

Rotational constants (GHz): 7.243, 2.254, 1.946

C#CCC(=N)OCBr, C5H6BrNO:

14
C5H6BrNO
C 0.1990 0.0847 -0.0814
H -2.4341 -3.4046 1.0387
C 1.8433 1.7234 -0.3838
O 0.5827 1.2278 -0.7151
H -1.8483 0.6131 -0.1573
H -1.2810 -0.2620 -1.5606
N 0.9754 -0.5401 0.6876
H 2.1400 2.3967 -1.1755
Br 1.7840 2.7907 1.2451
H 2.5534 0.9282 -0.1945
C -2.0871 -2.4988 0.6068
C -1.7129 -1.4683 0.1086
H 0.5109 -1.3658 1.0533
C -1.2252 -0.2250 -0.4721

Rotational constants (GHz): 4.201, 0.539, 0.520

C#CCC(=N)OCC(C)=O, C7H9NO2:

19
C7H9NO2
C 0.8522 -0.3206 -2.1795
C 0.0722 -1.2083 -3.0310
C 0.9319 0.4811 1.3647
C -0.3490 1.2832 1.5438
O -0.7807 1.9855 0.6631
O 1.2951 0.3648 0.0046
H 1.7478 1.0163 1.8500
H -1.7793 1.8920 3.0050
C -0.5937 -1.9528 -3.7040
C 0.4710 -0.4188 -0.7225
H 0.8184 -0.5006 1.8239
H -0.2743 1.2195 3.6905
H -0.9585 -1.6147 -0.8897
N -0.4550 -1.0875 -0.1830
H 0.7153 0.7180 -2.4836
H 1.9168 -0.5374 -2.2726
H -1.4502 0.1445 2.9441
H -1.1733 -2.6035 -4.3105
C -1.0067 1.1394 2.8867

Rotational constants (GHz): 3.298, 0.663, 0.637

C#CCC(=N)OCCO, C6H9NO2:

18
C6H9NO2
H 2.0020 0.0436 -1.1959
O 1.2837 2.4452 -0.7834
C -2.5195 -1.4529 0.2515
H -1.0728 -1.3459 1.7734
C -0.2495 -0.4874 0.0205
N -0.5810 0.3595 -0.8625
H 2.9689 2.0745 0.2436
H -1.5654 0.2596 -1.0895
C -1.1342 -1.5105 0.6971
H 1.5031 1.8090 1.1869
H -4.6623 -1.3244 -0.4745
H 2.9378 -0.2266 0.2953
O 0.9930 -0.5938 0.4999
H 0.4874 1.9400 -1.0095
C -3.6560 -1.3773 -0.1396
C 2.0275 0.1996 -0.1175
C 1.9514 1.6869 0.1939
H -0.7140 -2.4991 0.5105

Rotational constants (GHz): 3.913, 0.831, 0.717

C#CCC(=N)OC[N+](=O)[O-], C5H6N2O3:

16
C5H6N2O3
H -1.6383 -1.7455 0.5747
C 0.5767 1.5491 0.2697
C 1.9644 1.6049 0.7080
H -0.0490 2.1932 0.8883
O -2.0513 -2.7726 -1.6746
N -1.5618 -1.6698 -1.5027
O -0.8512 -1.0627 -2.2763
H 0.4827 1.9115 -0.7551
C 0.0128 0.1534 0.3110
N 0.5699 -0.9378 0.5936
H 4.1232 1.6352 1.3957
O -1.3080 0.2021 -0.0395
H -2.9977 -0.8644 -0.2224
C 3.1110 1.6108 1.0755
H 1.5435 -0.7828 0.8360
C -1.9269 -1.0246 -0.1823

Rotational constants (GHz): 3.777, 0.652, 0.636

C#CCC(=N)OCc1ccncc1, C10H10N2O:

23
C10H10N2O
H -0.3673 -3.4205 -2.6812
C 2.1185 3.6698 -0.0507
H -0.0620 -0.4645 1.7219
H 2.5148 1.7092 -0.6985
C -0.9063 -1.5244 0.0599
H 0.3422 -1.2718 -1.6729
N -1.6492 -3.9423 -1.1661
H 0.7508 2.9827 1.8056
C -0.5410 -0.2533 0.7649
H -1.4294 0.3433 0.9751
C -0.7735 -3.1084 -1.7275
C -1.8235 -2.3865 0.6565
H -2.2737 -2.1440 1.6102
O 0.3498 0.4984 -0.0532
C 2.4711 4.7466 0.3569
H 1.1360 2.4656 -1.4634
C 0.7406 1.6792 0.4659
N 0.3472 2.0735 1.5999
C -0.3715 -1.9008 -1.1641
H -2.8690 -4.2493 0.4613
C 1.6640 2.3663 -0.5143
C -2.1581 -3.5678 0.0125
H 2.7895 5.6991 0.7012

Rotational constants (GHz): 3.178, 0.304, 0.279